Conformers (computed, isolated molecules, atoms numbered as in the SMILES, hydrogens last, machine-learned potential, ±0.1 kcal/mol)

C#CC[C@@H]1C[C@@H]1/C=C/C(=C)C

conformer: shape | ΔE (kcal/mol)
1: C2-C3-C4-C5 152°; C5-C6-C7-C8 20°; C7-C8-C9-C10 -180° | 0.00
2: C2-C3-C4-C5 -89°; C5-C6-C7-C8 151°; C7-C8-C9-C10 -180° | 0.15
3: C2-C3-C4-C5 -82°; C5-C6-C7-C8 18°; C7-C8-C9-C10 -180° | 0.51
4: C2-C3-C4-C5 159°; C5-C6-C7-C8 -144°; C7-C8-C9-C10 180° | 1.76

C#CC[C@@H]1C[C@@H]1/C=C\C(=C)C

1: C2-C3-C4-C5 153°; C5-C6-C7-C8 167°; C7-C8-C9-C10 43° | 0.00
2: C2-C3-C4-C5 153°; C5-C6-C7-C8 -171°; C7-C8-C9-C10 177° | 0.03
3: C2-C3-C4-C5 -87°; C5-C6-C7-C8 168°; C7-C8-C9-C10 40° | 0.41
4: C2-C3-C4-C5 -89°; C5-C6-C7-C8 -167°; C7-C8-C9-C10 178° | 0.60
5: C2-C3-C4-C5 153°; C5-C6-C7-C8 84°; C7-C8-C9-C10 -177° | 1.16

C#CC[C@@H]1C[C@H]1/C=C/C(=C)C

1: C2-C3-C4-C5 35°; C5-C6-C7-C8 -17°; C7-C8-C9-C10 180° | 0.00
2: C2-C3-C4-C5 152°; C5-C6-C7-C8 -18°; C7-C8-C9-C10 180° | 0.24
3: C2-C3-C4-C5 35°; C5-C6-C7-C8 92°; C7-C8-C9-C10 -180° | 0.28
4: C2-C3-C4-C5 155°; C5-C6-C7-C8 98°; C7-C8-C9-C10 -179° | 0.50
5: C2-C3-C4-C5 154°; C5-C6-C7-C8 32°; C7-C8-C9-C10 -179° | 0.80